Interaction energies, computed (gas phase, molecules kept rigid in the shapes that they have in contact, zero with the same shapes far apart, ±0.4 kJ/mol)

fluoride ([F-]) and pyridine (c1ccncc1), F···H

distance (Å),energy (kJ/mol)
1.20,-48
1.40,-85
1.60,-93
1.80,-88
2.00,-80
2.30,-66
2.60,-54
3.10,-39
3.60,-29
4.60,-18
5.60,-12
7.60,-6

acetone (CC(C)=O) and hydrogen cyanide (C#N), O···H

distance (Å),energy (kJ/mol)
1.61,-11
1.81,-23
2.01,-26
2.21,-25
2.41,-22
2.71,-17
3.01,-13
3.51,-9
4.01,-6
5.01,-3
6.01,-2
8.01,-1

C[C@@H](S)CN and fluoromethane (CF), S···H

distance (Å),energy (kJ/mol)
2.59,-10
2.79,-17
2.99,-18
3.19,-17
3.39,-15
3.69,-12
3.99,-9
4.49,-6
4.99,-4
5.99,-2
6.99,-1
8.99,0

formaldehyde (C=O) and aniline (Nc1ccccc1), C···N

distance (Å),energy (kJ/mol)
2.80,-9
3.00,-19
3.20,-22
3.40,-20
3.60,-18
3.90,-14
4.20,-11
4.70,-7
5.20,-4
6.20,-2
7.20,-1
9.20,0

acetylene (C#C) and tetrahydrofuran (C1CCOC1), H···O

distance (Å),energy (kJ/mol)
1.70,-5
1.90,-16
2.10,-18
2.30,-17
2.50,-15
2.80,-11
3.10,-8
3.60,-5
4.10,-3
5.10,-1
6.10,-1
8.10,0

CS[SiH2]C[SiH3] and trimethylamine (CN(C)C), Si···N

distance (Å),energy (kJ/mol)
2.69,-14
2.89,-23
3.09,-25
3.29,-23
3.49,-21
3.79,-16
4.09,-13
4.59,-8
5.09,-5
6.09,-2
7.09,-1
9.09,0